Computed bond dissociation enthalpy by substituent (gas phase, 298.15 K, machine-learned potential, ±0.6 kcal/mol)

substituent: molecule | product | bond dissociation enthalpy (kcal/mol)
phenyl: O=P(O)(O)OCCc1ccccc1 | O=P(O)(O)OC[CH]c1ccccc1 + [H] | 90.9
carboxy: O=C(O)CCOP(=O)(O)O | O=C(O)[CH]COP(=O)(O)O + [H] | 96.6
cyclopropyl: O=P(O)(O)OCCC1CC1 | O=P(O)(O)OC[CH]C1CC1 + [H] | 97.9
hydroxymethyl: O=P(O)(O)OCCCO | O=P(O)(O)OC[CH]CO + [H] | 99.0
ethyl: CCCCOP(=O)(O)O | CC[CH]COP(=O)(O)O + [H] | 100.0
aminomethyl: NCCCOP(=O)(O)O | NC[CH]COP(=O)(O)O + [H] | 100.2
fluoro: O=P(O)(O)OCCF | O=P(O)(O)OC[CH]F + [H] | 101.4
H: CCOP(=O)(O)O | [CH2]COP(=O)(O)O + [H] | 103.1